**Heats of reaction (computed, gas phase, 298.15 K, ±0.03 eV)**

reaction	type	heat of reaction (eV)	Gibbs energy of reaction (eV)
C=CCC(=O)N(C)CCN + BrBr → CN(CCN)C(=O)CC(Br)CBr	addition of bromine to the C=C bond	-1.350	-0.835
C=CCC(=O)N(C)CCO + Cl → CC(Cl)CC(=O)N(C)CCO	addition of hydrogen chloride to the C=C bond	-0.768	-0.294
C=CCC(=O)N(C)CCc1ccccc1 + O[N+](=O)[O-] → C=CCC(=O)N(C)CCc1ccccc1[N+](=O)[O-] + O	nitration of the aromatic ring with nitric acid	-1.206	-1.139
C=CCC(=O)N(C)CN(C)C + O → C=CCC(=O)O + CNCN(C)C	hydrolysis of the C(=O)-N bond	0.246	0.163